**Bond dissociation enthalpy by substituent, calculated (gas phase, 298.15 K, machine-learned potential, ±0.6 kcal/mol)**

substituent: molecule | product | bond dissociation enthalpy (kcal/mol)
methylthio: C=CC(OC(=O)CSC)SC | C=C[C](OC(=O)CSC)SC + [H] | 84.4
4-methylphenyl: C=CC(OC(=O)CSC)c1ccc(C)cc1 | C=C[C](OC(=O)CSC)c1ccc(C)cc1 + [H] | 83.3
carbamoyl: C=CC(OC(=O)CSC)C(N)=O | C=C[C](OC(=O)CSC)C(N)=O + [H] | 82.4
ethyl: C=CC(CC)OC(=O)CSC | C=C[C](CC)OC(=O)CSC + [H] | 85.1
allyl: C=CCC(C=C)OC(=O)CSC | C=CC[C](C=C)OC(=O)CSC + [H] | 85.4
H: C=CCOC(=O)CSC | C=C[CH]OC(=O)CSC + [H] | 84.0

trifluoromethyl: [N-]=[N+]=Cc1ccc(C(F)(F)F)cc1 | [N-]=[N+]=Cc1[c]cc(C(F)(F)F)cc1 + [H] | 113.6
methylsulfonyl: CS(=O)(=O)c1ccc(C=[N+]=[N-])cc1 | CS(=O)(=O)c1c[c]c(C=[N+]=[N-])cc1 + [H] | 113.5
acetyl: CC(=O)c1ccc(C=[N+]=[N-])cc1 | CC(=O)c1c[c]c(C=[N+]=[N-])cc1 + [H] | 113.1
H: [N-]=[N+]=Cc1ccccc1 | [N-]=[N+]=Cc1[c]cccc1 + [H] | 113.0
tert-butyl: CC(C)(C)c1ccc(C=[N+]=[N-])cc1 | CC(C)(C)c1c[c]c(C=[N+]=[N-])cc1 + [H] | 112.8
aminomethyl: [N-]=[N+]=Cc1ccc(CN)cc1 | [N-]=[N+]=Cc1[c]cc(CN)cc1 + [H] | 112.8
nitro: [N-]=[N+]=Cc1ccc([N+](=O)[O-])cc1 | [N-]=[N+]=Cc1[c]cc([N+](=O)[O-])cc1 + [H] | 113.9
hydroxymethyl: [N-]=[N+]=Cc1ccc(CO)cc1 | [N-]=[N+]=Cc1[c]cc(CO)cc1 + [H] | 113.0

acetoxy: CC(=O)Oc1cnc(OC(C)=O)nc1 | CC(=O)Oc1[c]nc(OC(C)=O)nc1 + [H] | 108.3
hydroxy: CC(=O)Oc1ncc(O)cn1 | CC(=O)Oc1n[c]c(O)cn1 + [H] | 106.6
mercapto: CC(=O)Oc1ncc(S)cn1 | CC(=O)Oc1n[c]c(S)cn1 + [H] | 107.8
methylthio: CSc1cnc(OC(C)=O)nc1 | CSc1[c]nc(OC(C)=O)nc1 + [H] | 106.7
ethynyl: C#Cc1cnc(OC(C)=O)nc1 | C#Cc1[c]nc(OC(C)=O)nc1 + [H] | 108.6
chloro: CC(=O)Oc1ncc(Cl)cn1 | CC(=O)Oc1n[c]c(Cl)cn1 + [H] | 108.9
H: CC(=O)Oc1ncccn1 | CC(=O)Oc1n[c]ccn1 + [H] | 107.6
cyano: CC(=O)Oc1ncc(C#N)cn1 | CC(=O)Oc1n[c]c(C#N)cn1 + [H] | 109.0